Bonds broken and formed, calculated (isolated molecules, 298.15 K, bond dissociation enthalpies in kJ/mol, machine-learned potential, ±2 kJ/mol)

CSN1CCC(CN)CC1 + hydrogen chloride (Cl) -> chloromethane (CCl) + NCC1CCN(S)CC1: ΔH 28.1 kJ/mol
  broken: C-S in CSN1CCC(CN)CC1 241.2, Cl-H in hydrogen chloride (Cl) 431.1
  formed: C-Cl in chloromethane (CCl) 349.7, S-H in NCC1CCN(S)CC1 294.5

CSN1CCC(Cl)CC1 + hydrogen ([H][H]) -> methane (C) + SN1CCC(Cl)CC1: ΔH -54.7 kJ/mol
  broken: C-S in CSN1CCC(Cl)CC1 242.4, H-H in hydrogen ([H][H]) 435.4
  formed: C-H in methane (C) 438.0, S-H in SN1CCC(Cl)CC1 294.5